Conformers of C#CCC(=O)OC(=O)COC(F)(F)F, computed (isolated molecules, atoms numbered as in the SMILES, hydrogens last, ±0.4 kJ/mol)

conformer: shape | energy above the lowest (kJ/mol)
- 1: C2-C3-C4-O5 -141°; C3-C4-O6-C7 43°; C4-O6-C7-O8 19°; O6-C7-C9-O10 -174°; C7-C9-O10-C11 -98° | 0.0
- 2: C2-C3-C4-O5 120°; C3-C4-O6-C7 169°; C4-O6-C7-O8 133°; O6-C7-C9-O10 -23°; C7-C9-O10-C11 -87° | 0.8
- 3: C2-C3-C4-O5 -3°; C3-C4-O6-C7 163°; C4-O6-C7-O8 136°; O6-C7-C9-O10 -25°; C7-C9-O10-C11 169° | 2.0
- 4: C2-C3-C4-O5 133°; C3-C4-O6-C7 -163°; C4-O6-C7-O8 -133°; O6-C7-C9-O10 23°; C7-C9-O10-C11 -166° | 4.7
- 5: C2-C3-C4-O5 -3°; C3-C4-O6-C7 -177°; C4-O6-C7-O8 -165°; O6-C7-C9-O10 169°; C7-C9-O10-C11 -94° | 6.9